# Calculated bonds broken and formed (gas phase, 298.15 K, bond dissociation enthalpies in kcal/mol, machine-learned potential, ±0.6 kcal/mol)

C[Si](C)(C)C(O)C(O)Cc1ccc(N)cc1 + C → CC(O)Cc1ccc(N)cc1 + C[Si](C)(C)CO; broken C-C in C[Si](C)(C)C(O)C(O)Cc1ccc(N)cc1 79.8, C-H in C 104.7; formed C-C in CC(O)Cc1ccc(N)cc1 87.7, C-H in C[Si](C)(C)CO 90.2; ΔH 184.5 - 177.9 = 6.6 kcal/mol